**Computed geometry (gas phase, Å, at the energy minimum)**

N#Cc1ccc(/C=C/C=C/B(O)O)cc1, C11H10BNO2:

25
C11H10BNO2
H -1.4954 0.8410 0.4200
C 1.8484 1.3892 -2.6687
H -1.2331 2.8122 -0.8340
C -0.4824 -2.5330 2.2992
C 1.3584 2.6561 -3.0020
C -0.3693 2.4137 -1.3489
H 1.6130 -0.3343 -1.4436
C -0.1462 -0.7378 0.6345
C -0.5683 0.4054 0.0624
H -1.8206 -0.9465 1.9918
C 1.2294 0.6479 -1.6789
H 2.7073 0.9955 -3.1922
B -1.3161 -3.1989 3.4299
H -0.1350 4.1443 -2.6002
H 0.4604 -2.9684 1.9757
C 0.2435 3.1673 -2.3381
C 0.1122 1.1483 -0.9959
O -0.9224 -4.3338 4.0858
C -0.8844 -1.4026 1.6857
H -2.9283 -3.1270 4.4962
O -2.4996 -2.6326 3.7950
H -0.0817 -4.6756 3.7836
C 2.0010 3.4242 -4.0274
H 0.7859 -1.1979 0.3259
N 2.5234 4.0432 -4.8556

Rotational constants (GHz): 3.130, 0.155, 0.148

N#Cc1ccc(/C=C\C=C/B(O)O)cc1, C11H10BNO2:

25
C11H10BNO2
C 0.5720 -0.7995 -2.7749
C -0.4512 -1.0345 -4.9889
C -0.2980 0.8028 -1.1786
C -0.2722 1.4765 0.1266
C -0.0562 0.9169 1.3338
C 0.0936 -0.5050 1.5871
H -1.9477 1.9846 -1.8798
C -0.3984 -0.4106 -3.6993
H 0.8576 -2.0019 5.1599
N -0.4966 -1.5405 -6.0300
H 1.3953 -0.4730 -0.8303
C 0.4089 -1.0595 2.7778
B 0.7240 -0.3435 4.1264
C 0.6204 -0.1932 -1.5290
O 0.9352 -1.0557 5.2764
O 0.8046 1.0139 4.2186
C -1.3076 0.5983 -3.3746
H -0.4731 2.5412 0.0983
H 0.4372 -2.1462 2.7852
H -0.1021 -1.1654 0.7499
C -1.2459 1.2005 -2.1293
H 0.9993 1.2869 5.1182
H -2.0487 0.9038 -4.0985
H -0.0375 1.5671 2.1963
H 1.2871 -1.5639 -3.0411

Rotational constants (GHz): 2.006, 0.199, 0.186

N#Cc1ccc(/C=C\C=C\B(O)O)cc1, C11H10BNO2:

25
C11H10BNO2
H -3.9300 -0.0739 0.0772
B -3.2091 -1.7088 1.5382
C -3.0557 -0.5236 0.5424
C -1.6695 1.1027 -0.6866
C 3.1936 1.5381 -0.4736
N 5.8602 -0.6731 0.0609
H 1.7042 3.0394 -0.7793
H -0.9699 -0.4465 0.6808
C 4.7845 -0.2973 -0.1466
H 4.0002 2.2435 -0.3384
H -2.5768 1.6093 -0.9964
H -2.2979 -2.9957 2.6590
H -0.5357 2.5005 -1.7351
H 2.6288 -1.8078 -0.5575
C 1.9042 1.9780 -0.7211
C 3.4524 0.1679 -0.4014
H -5.1646 -1.7540 1.5370
C 1.1300 -0.2970 -0.8344
C -0.4995 1.5978 -1.1363
O -2.0867 -2.2857 2.0496
H 0.3421 -1.0132 -1.0140
C 0.8482 1.0730 -0.8824
C -1.8499 -0.0158 0.2193
C 2.4177 -0.7491 -0.5916
O -4.4208 -2.2087 1.9304

Rotational constants (GHz): 1.150, 0.240, 0.204

CP(C)c1cc([N+](=O)[O-])cnc1OC(=O)c1sc(NN)nc1NO, C11H13N6O5PS:

37
C11H13N6O5PS
N 2.4766 2.5704 2.3873
S 0.1836 -0.5604 2.8391
O 0.6008 2.1756 0.0340
H -0.5623 -2.2158 0.1921
H 1.0945 -3.0625 5.3700
C -2.7895 1.7191 -2.2346
H -0.9071 -0.3693 -4.1134
H -1.0264 -2.9313 -1.3706
C 1.4639 -0.3230 3.9667
O 1.7073 3.6733 1.9634
P 0.7011 -1.1904 -1.6114
C -1.2830 0.6545 -0.9265
H 1.3433 -1.2291 -3.9613
H -3.5991 2.4262 -2.3272
H 1.4540 3.4248 1.0577
H 3.0713 2.8876 3.1375
N 0.6782 -2.1611 5.1898
H 0.0354 -2.4007 -3.6616
C -0.1944 -2.5602 -0.7723
C 1.7662 1.4501 2.7354
C 0.9471 -1.9592 -3.2569
C -0.7182 -0.0900 -1.9716
N -2.2752 1.5126 -1.0192
N 1.6938 -1.2246 4.9608
H 1.6927 -2.7453 -3.1422
C -1.2617 0.1364 -3.2287
N -2.8927 1.3036 -4.6558
H 0.5117 -3.3715 -0.5968
O -0.7968 0.4302 0.3467
O -3.8161 2.1009 -4.7141
C -2.2995 1.0507 -3.3420
H 2.2197 -0.8641 5.7427
O -2.4265 0.6978 -5.6098
C 0.6989 0.9052 2.0429
N 2.1980 0.7498 3.8229
C 0.2078 1.2802 0.7498
H 0.1027 -1.8903 5.9773

Rotational constants (GHz): 0.390, 0.107, 0.096

O=C(CCO)N[C@H]1C[C@H]2CO[C@H](Cl)S[C@H]2C1, C10H16ClNO3S:

32
C10H16ClNO3S
C 1.2763 0.7780 3.3706
Cl 2.8584 3.2942 2.5384
O 2.5205 0.6765 2.6761
H -2.0250 1.5282 0.8821
C -0.1309 -0.6292 1.7391
C -1.0128 -1.1610 -1.8252
C -0.2054 -1.6888 -2.9924
N -0.3089 -0.8601 -0.7106
H -0.6304 -1.3574 2.3749
C 0.0519 1.7405 1.3239
O -2.2335 -1.0423 -1.8746
C -0.9495 -0.3128 0.4695
H -2.6468 -2.0027 -3.5873
H 3.7436 1.4837 1.3318
H -0.8070 0.9214 3.0794
H -0.3252 -1.8494 -5.1304
H 0.8390 -1.0453 1.4652
H -0.0207 -2.7513 -2.8221
H -1.9399 -0.7582 0.5022
H 0.6943 -0.8133 -0.7672
C -1.0757 1.2284 0.4345
H 1.2816 -0.0605 4.0632
O -2.1289 -2.2936 -4.3482
C 2.7577 1.6592 1.7474
C 0.0686 0.7102 2.4563
H -0.0963 2.7604 1.6752
C -0.9534 -1.5168 -4.3063
H 0.7634 -1.1862 -3.0334
H 1.2696 1.7063 3.9445
H -1.0530 1.6148 -0.5833
S 1.5978 1.6838 0.3678
H -1.1792 -0.4569 -4.4614

Rotational constants (GHz): 1.093, 0.186, 0.175

O=C(CCO)N[C@H]1C[C@H]2CO[C@@H](Cl)S[C@H]2C1, C10H16ClNO3S:

32
C10H16ClNO3S
S 1.9155 0.6981 0.0850
C -0.4257 2.2105 -0.6631
C 1.6912 2.4810 0.3206
H -0.1993 0.6081 2.5870
H -1.2353 2.8842 -0.9311
O -1.0583 0.2384 2.3555
N -0.6844 -1.2423 0.0127
C -0.1303 -2.2479 0.7312
C -0.5179 -1.1583 -1.4269
C -0.1041 -2.0396 2.2353
C -1.1451 -1.1035 2.8319
C 1.2374 0.5200 -1.6005
C 0.9469 -0.9699 -1.8364
H 1.9826 0.8986 -2.2951
O 0.3538 -3.2435 0.2151
H 1.6143 -1.6448 -1.3039
H -0.9115 -0.4068 0.5324
H -0.1963 -3.0240 2.6928
H -0.9351 -2.0572 -1.8766
H 1.0431 -1.1787 -2.9037
H -0.0672 1.8262 -2.7080
H -1.0607 -1.1206 3.9201
H -2.1486 -1.4349 2.5707
H -1.4370 -0.0088 -2.9888
Cl 1.3472 2.6959 2.1132
O 0.7198 3.0431 -0.4514
C -0.1244 1.2385 -1.7914
H 2.6047 3.0435 0.1692
H -0.6884 1.7058 0.2688
H 0.8985 -1.6741 2.4768
H -2.1051 0.3425 -1.4027
C -1.1807 0.1206 -1.9386

Rotational constants (GHz): 0.564, 0.405, 0.303